## Bonds broken and formed, calculated (isolated molecules, 298.15 K, bond dissociation enthalpies in kJ/mol, from a machine-learned potential, ±2 kJ/mol)

CN(C)N1CCC(CO)CC1 + O → CN(C)N1CCC(C(O)O)CC1 + [H][H]: ΔH 42.1 kJ/mol
  broken: C-H in CN(C)N1CCC(CO)CC1 398.9, O-H in O 496.4
  formed: C-O in CN(C)N1CCC(C(O)O)CC1 417.8, H-H in [H][H] 435.4